Calculated enthalpies of homolysis (gas phase, 298.15 K, ±0.5 kcal/mol)

OCc1ncc(-c2ccccc2)cn1

bond  radicals formed                                     enthalpy of homolysis (kcal/mol)
C-H   O[CH]c1ncc(-c2ccccc2)cn1 + hydrogen atom ([H])      79.5
C-O   hydroxyl radical ([OH]) + [CH2]c1ncc(-c2ccccc2)cn1  85.1
C-C   [CH2]O + [c]1ncc(-c2ccccc2)cn1                      100.5
C-H   OCc1n[c]c(-c2ccccc2)cn1 + hydrogen atom ([H])       106.4
O-H   [O]Cc1ncc(-c2ccccc2)cn1 + hydrogen atom ([H])       109.3
C-H   OCc1ncc(-c2[c]cccc2)cn1 + hydrogen atom ([H])       112.8
C-H   OCc1ncc(-c2c[c]ccc2)cn1 + hydrogen atom ([H])       113.0
C-H   OCc1ncc(-c2cc[c]cc2)cn1 + hydrogen atom ([H])       113.2
C-C   OCc1nc[c]cn1 + phenyl radical ([c]1ccccc1)          120.3

OCc1ncc(Br)cn1

bond  radicals formed                              enthalpy of homolysis (kcal/mol)
C-H   O[CH]c1ncc(Br)cn1 + hydrogen atom ([H])      79.5
C-Br  OCc1nc[c]cn1 + bromine atom ([Br])           82.3
C-O   hydroxyl radical ([OH]) + [CH2]c1ncc(Br)cn1  84.9
C-C   [CH2]O + Brc1cn[c]nc1                        100.6
C-H   OCc1n[c]c(Br)cn1 + hydrogen atom ([H])       108.0
O-H   [O]Cc1ncc(Br)cn1 + hydrogen atom ([H])       109.1

OCc1ncc(C2CC2)cn1

bond  radicals formed                                 enthalpy of homolysis (kcal/mol)
C-H   O[CH]c1ncc(C2CC2)cn1 + hydrogen atom ([H])      80.1
C-O   hydroxyl radical ([OH]) + [CH2]c1ncc(C2CC2)cn1  85.3
C-H   OCc1ncc([C]2CC2)cn1 + hydrogen atom ([H])       98.3
C-C   [CH2]O + [c]1ncc(C2CC2)cn1                      100.5
C-H   OCc1n[c]c(C2CC2)cn1 + hydrogen atom ([H])       106.2
C-H   OCc1ncc(C2[CH]C2)cn1 + hydrogen atom ([H])      108.6
O-H   [O]Cc1ncc(C2CC2)cn1 + hydrogen atom ([H])       109.1
C-C   OCc1nc[c]cn1 + [CH]1CC1                         115.1

OCc1ncc(Cc2ccccc2)cn1

bond  radicals formed                                     enthalpy of homolysis (kcal/mol)
C-H   O[CH]c1ncc(Cc2ccccc2)cn1 + hydrogen atom ([H])      80.2
C-H   OCc1ncc([CH]c2ccccc2)cn1 + hydrogen atom ([H])      83.3
C-O   hydroxyl radical ([OH]) + [CH2]c1ncc(Cc2ccccc2)cn1  85.7
C-C   [CH2]c1cnc(CO)nc1 + phenyl radical ([c]1ccccc1)     91.3
C-C   OCc1nc[c]cn1 + benzyl radical ([CH2]c1ccccc1)       93.2
C-C   [CH2]O + [c]1ncc(Cc2ccccc2)cn1                      100.5
C-H   OCc1n[c]c(Cc2ccccc2)cn1 + hydrogen atom ([H])       106.7
O-H   [O]Cc1ncc(Cc2ccccc2)cn1 + hydrogen atom ([H])       109.3
C-H   OCc1ncc(Cc2[c]cccc2)cn1 + hydrogen atom ([H])       112.7
C-H   OCc1ncc(Cc2c[c]ccc2)cn1 + hydrogen atom ([H])       112.8
C-H   OCc1ncc(Cc2cc[c]cc2)cn1 + hydrogen atom ([H])       113.1

OCc1ncc(Cl)cn1

bond  radicals formed                              enthalpy of homolysis (kcal/mol)
C-H   O[CH]c1ncc(Cl)cn1 + hydrogen atom ([H])      79.5
C-O   hydroxyl radical ([OH]) + [CH2]c1ncc(Cl)cn1  84.9
C-Cl  OCc1nc[c]cn1 + chlorine atom ([Cl])          96.9
C-C   [CH2]O + Clc1cn[c]nc1                        100.7
C-H   OCc1n[c]c(Cl)cn1 + hydrogen atom ([H])       108.1
O-H   [O]Cc1ncc(Cl)cn1 + hydrogen atom ([H])       109.1

OCc1ncc(F)cn1

bond  radicals formed                             enthalpy of homolysis (kcal/mol)
C-H   O[CH]c1ncc(F)cn1 + hydrogen atom ([H])      80.2
C-O   hydroxyl radical ([OH]) + [CH2]c1ncc(F)cn1  85.2
C-C   [CH2]O + Fc1cn[c]nc1                        100.8
C-H   OCc1n[c]c(F)cn1 + hydrogen atom ([H])       107.7
O-H   [O]Cc1ncc(F)cn1 + hydrogen atom ([H])       108.9
C-F   OCc1nc[c]cn1 + fluorine atom ([F])          125.0

OCc1ncc(O)cn1

bond  radicals formed                             enthalpy of homolysis (kcal/mol)
C-H   O[CH]c1ncc(O)cn1 + hydrogen atom ([H])      80.5
C-O   hydroxyl radical ([OH]) + [CH2]c1ncc(O)cn1  84.9
O-H   [O]c1cnc(CO)nc1 + hydrogen atom ([H])       88.9
C-C   [CH2]O + Oc1cn[c]nc1                        100.8
C-H   OCc1n[c]c(O)cn1 + hydrogen atom ([H])       105.6
O-H   [O]Cc1ncc(O)cn1 + hydrogen atom ([H])       108.8
C-O   OCc1nc[c]cn1 + hydroxyl radical ([OH])      111.4

OCc1ncc(S)cn1

bond  radicals formed                             enthalpy of homolysis (kcal/mol)
C-H   O[CH]c1ncc(S)cn1 + hydrogen atom ([H])      79.4
S-H   OCc1ncc([S])cn1 + hydrogen atom ([H])       80.5
C-O   hydroxyl radical ([OH]) + [CH2]c1ncc(S)cn1  84.3
C-S   OCc1nc[c]cn1 + sulfanyl radical ([SH])      88.6
C-C   [CH2]O + Sc1cn[c]nc1                        100.5
C-H   OCc1n[c]c(S)cn1 + hydrogen atom ([H])       106.5
O-H   [O]Cc1ncc(S)cn1 + hydrogen atom ([H])       108.9